**Vibrations (calculated, isolated molecules, harmonic)**

**FC/C=C/C=C/c1ccc(Cl)cc1, C11H10ClF**

Frequencies (harmonic, cm-1): 21, 44, 63, 70, 130, 178, 196, 234, 256, 310, 371, 407, 413, 422, 500, 527, 562, 643, 699, 718, 806, 835, 843, 855, 890, 956, 968, 980, 984, 1015, 1032, 1032, 1120, 1124, 1130, 1180, 1199, 1234, 1244, 1275, 1307, 1326, 1328, 1337, 1364, 1414, 1438, 1515, 1531, 1611, 1641, 1670, 1703, 3055, 3109, 3140, 3143, 3161, 3164, 3181, 3194, 3213, 3214
Zero-point energy: 111.8 kcal/mol
Entropy at 298.15 K (vibrations below 60 cm^-1 counted as 60): 471.1 J/(mol K)
Rotational constants (GHz): 3.683, 0.172, 0.165

**FC/C=C/C=C\c1ccc(Cl)cc1, C11H10ClF**

Frequencies (harmonic, cm-1): 31, 52, 54, 100, 150, 169, 215, 248, 296, 303, 334, 395, 419, 461, 532, 603, 635, 654, 698, 735, 758, 818, 824, 844, 866, 949, 969, 975, 989, 1021, 1034, 1044, 1101, 1121, 1123, 1132, 1199, 1215, 1244, 1273, 1289, 1312, 1324, 1336, 1421, 1427, 1453, 1508, 1530, 1608, 1641, 1659, 1709, 3039, 3080, 3144, 3151, 3164, 3182, 3196, 3203, 3212, 3215
Zero-point energy: 112.1 kcal/mol
Entropy at 298.15 K (vibrations below 60 cm^-1 counted as 60): 465.7 J/(mol K)
Rotational constants (GHz): 1.265, 0.287, 0.242

**FC/C=C\C=C\c1ccc(Cl)cc1, C11H10ClF**

Frequencies (harmonic, cm-1): 17, 35, 63, 68, 131, 165, 186, 254, 290, 304, 369, 399, 413, 465, 502, 539, 615, 645, 701, 717, 763, 833, 835, 858, 882, 958, 971, 980, 990, 1014, 1027, 1032, 1058, 1122, 1125, 1164, 1199, 1233, 1256, 1280, 1293, 1319, 1331, 1350, 1393, 1432, 1461, 1517, 1531, 1611, 1641, 1660, 1696, 3060, 3122, 3143, 3152, 3179, 3180, 3183, 3195, 3213, 3216
Zero-point energy: 112.0 kcal/mol
Entropy at 298.15 K (vibrations below 60 cm^-1 counted as 60): 471.1 J/(mol K)
Rotational constants (GHz): 2.249, 0.200, 0.185